Geometry (computed, gas phase, Å, at the energy minimum)

COC(=O)[C@@H](O)/C=C/C(=O)CC(=O)O, C8H10O6:

24
COC(=O)[C@@H](O)/C=C/C(=O)CC(=O)O
O 2.9141 4.1608 2.3489
C -3.0927 -2.9775 -0.2483
C -0.2990 -1.0749 -1.7448
H 2.3117 1.3084 3.0426
H -3.5594 -3.3893 -1.1382
C 0.7820 0.6534 -0.3096
C 2.5387 3.0227 2.2936
H -1.2428 0.0321 -2.9797
H 0.4494 -1.3153 0.3243
H 1.0003 3.1406 0.8351
C -1.7230 -1.5376 -1.4642
H 0.2538 -1.9564 -2.0905
O -1.7697 -2.5073 -0.5605
O -2.6771 -1.0572 -2.0219
O 1.5444 0.2850 1.8973
H 2.5436 2.6854 0.1961
O -0.3156 -0.0955 -2.7398
C 0.3430 -0.5950 -0.4775
H -2.9551 -3.7417 0.5063
H -3.6960 -2.1589 0.1330
H 0.6920 1.3802 -1.1047
C 1.8636 2.5006 1.0301
C 1.4089 1.0631 0.9642
O 2.6848 2.1742 3.3082

Rotational constants (GHz): 1.601, 0.241, 0.221

COC(=O)[C@@H](O)/C=C\C(=O)CCl, C7H9ClO4:

21
COC(=O)[C@@H](O)/C=C\C(=O)CCl
O -1.5941 -1.7646 -2.0046
H 0.2818 -0.8132 -3.5830
H 1.8616 -0.7163 -2.7544
H 0.7453 -0.1976 2.5716
O -2.8491 -0.9628 0.1679
C -1.5789 -0.3998 -0.0401
Cl 3.0667 1.3902 2.2681
C -0.9686 -1.0138 -1.2949
C 1.5413 2.2813 2.0324
O 0.2754 -0.6188 -1.5164
H 1.7653 3.2150 1.5306
C 0.8622 -1.1321 -2.7219
H 1.1199 2.4655 3.0181
C 0.2187 0.1346 1.6873
H -1.6471 0.6738 -0.2246
O 0.1289 1.9691 0.1651
H -3.0321 -1.5064 -0.6098
H 0.8939 -2.2176 -2.6897
H -0.9439 -1.6018 1.6538
C 0.5786 1.4741 1.1784
C -0.7258 -0.6590 1.1661

Rotational constants (GHz): 1.370, 0.416, 0.361

COC(=O)[C@@H](O)/C=C/C(=O)CF, C7H9FO4:

21
COC(=O)[C@@H](O)/C=C/C(=O)CF
H 2.3588 -0.2207 -0.3859
H -1.5020 0.3977 4.4481
H -0.7744 -1.1223 -3.5314
C 0.4659 -0.2467 0.5555
C 1.4103 0.3226 -0.4626
H 0.8694 -1.1055 -4.1985
H 0.2993 -1.3170 0.5269
H 1.3018 2.1208 -1.0931
C -1.0702 -0.1608 2.4364
O 1.6317 1.6912 -0.2935
C -1.8024 0.7014 3.4463
H 0.2125 -2.6109 -3.4943
H -2.8729 0.5417 3.3279
C 0.8703 0.0658 -1.8625
F -1.5329 2.0458 3.2906
O 0.7523 -1.2294 -2.1286
O 0.5902 0.9589 -2.6221
C -0.1569 0.4942 1.4741
H -0.0058 1.5608 1.5301
O -1.2725 -1.3577 2.4687
C 0.2273 -1.5299 -3.4322

Rotational constants (GHz): 1.666, 0.412, 0.361

COC(=O)[C@@H](O)/C=C\C(=O)CF, C7H9FO4:

21
COC(=O)[C@@H](O)/C=C\C(=O)CF
C -0.2979 -1.1096 -0.9477
H 3.3610 1.4954 -1.0234
C 0.8098 -0.5233 -1.4229
C -1.6200 -0.2551 0.9862
C -1.9753 2.0103 1.3588
H -2.9160 2.0178 0.8154
H 0.9500 -0.4598 -2.4914
H -2.1706 1.8578 2.4164
C -0.6751 -1.3412 0.4858
H -2.1615 -2.4162 1.0332
H 4.0042 -0.1561 -0.9036
H 0.2127 -1.2997 1.1186
C 3.1803 0.4515 -1.2743
H -1.0220 -1.5037 -1.6515
C 1.9024 0.0050 -0.5856
H -1.4275 2.9303 1.1963
F 3.1216 0.3304 -2.6484
O -2.6986 -0.5184 1.4610
O 1.8664 0.1034 0.6257
O -1.1253 0.9669 0.8590
O -1.3184 -2.5856 0.5924

Rotational constants (GHz): 1.577, 0.499, 0.426

COC(=O)[C@@H](O)/C=C\C(=O)Cl, C6H7ClO4:

18
COC(=O)[C@@H](O)/C=C\C(=O)Cl
H 1.9800 -0.6521 -2.4930
H 0.2384 2.4954 1.5443
C -1.1160 -2.2148 0.6386
C -0.1775 0.6829 1.0932
C 0.8116 1.0095 -0.0212
H 0.2729 -0.1148 1.6864
O 1.0008 -0.0002 -0.8564
Cl -2.0408 -3.7184 0.3633
C -1.9183 -1.0212 0.3254
O -0.3857 1.8330 1.8697
H 2.9340 0.4531 -1.4637
C -1.4939 0.2315 0.5323
C 1.9587 0.2519 -1.8973
O 0.0032 -2.2684 1.0364
H -2.9053 -1.2010 -0.0704
H 1.6448 1.1038 -2.4935
H -2.1666 1.0474 0.2965
O 1.3598 2.0822 -0.0906

Rotational constants (GHz): 1.642, 0.520, 0.433

COC(=O)[C@@H](O)/C=C\C(=O)F, C6H7FO4:

18
COC(=O)[C@@H](O)/C=C\C(=O)F
H -1.2244 1.0313 2.7194
O 0.6490 -1.9739 -1.3253
H 2.9367 -1.1191 -0.4347
H -1.3800 0.2441 -0.9785
C 2.5637 -0.2062 -0.8897
O -0.9012 2.3596 -0.2746
H 2.6137 -0.2938 -1.9713
H 3.1227 0.6555 -0.5466
H -1.2917 -1.1486 1.7203
O -1.8882 -1.7288 -0.6438
C -1.0113 2.1829 0.8930
O 1.2078 0.0321 -0.4795
H -1.3262 -2.3686 -1.1010
C -1.0772 -0.6149 -0.3775
C -1.1385 0.9297 1.6486
C 0.3584 -0.9390 -0.7771
F -1.0429 3.2389 1.7356
C -1.1703 -0.2813 1.0826

Rotational constants (GHz): 1.652, 0.729, 0.571